**Geometry and vibrations (computed, isolated molecules, Å, at the energy minimum)**

Cl[C@@H]1C[C@@H](CC2CC2)[C@@H](/C=N/[C@H]2CNCS2)C1, C13H21ClN2S

Harmonic vibrations (cm^-1): 19, 21, 37, 55, 64, 72, 97, 111, 131, 171, 243, 252, 280, 298, 306, 352, 376, 402, 424, 443, 510, 526, 545, 620, 624, 665, 697, 771, 782, 793, 814, 828, 841, 864, 889, 897, 918, 927, 942, 956, 962, 972, 977, 992, 1018, 1034, 1049, 1066, 1076, 1091, 1096, 1111, 1132, 1140, 1149, 1162, 1182, 1189, 1199, 1203, 1214, 1227, 1252, 1256, 1279, 1281, 1284, 1319, 1321, 1328, 1331, 1348, 1353, 1354, 1382, 1399, 1414, 1432, 1474, 1480, 1484, 1485, 1492, 1495, 1509, 1519, 1705, 3002, 3011, 3018, 3024, 3046, 3054, 3058, 3059, 3078, 3080, 3119, 3120, 3130, 3141, 3143, 3145, 3149, 3152, 3227, 3241, 3509
Zero-point energy: 863.0 kJ/mol
Entropy at 298.15 K (vibrations below 60 cm^-1 counted as 60): 566.7 J/(mol K)
Rotational constants (GHz): 0.436, 0.221, 0.164

38
Cl[C@@H]1C[C@@H](CC2CC2)[C@@H](/C=N/[C@H]2CNCS2)C1 C13H21ClN2S
Cl 1.523 -3.602 1.859
C 0.216 1.238 1.885
H 0.508 -0.402 -5.846
H 1.347 1.204 -4.007
C -1.061 1.866 2.376
C -0.525 -2.277 0.588
C 1.240 0.360 -3.324
H -0.576 1.338 -2.573
N -0.219 -0.505 -1.583
H 1.490 -2.551 -0.218
H -0.857 -2.716 -0.350
H -0.131 -0.706 2.703
H -1.929 -0.693 1.122
H -0.965 -2.837 1.411
H -0.645 1.341 4.486
H 0.516 1.688 0.933
H 1.014 1.470 2.596
H 1.963 0.459 -2.517
C 1.007 -2.306 0.721
H -1.911 1.783 1.710
H 1.447 -1.637 -3.393
H -0.023 3.520 3.419
H 2.193 -0.974 1.995
C -1.377 1.809 3.844
C 1.419 -0.920 1.232
C 0.128 -0.273 1.732
C -1.002 3.118 3.201
C -0.847 -0.055 -0.574
H -1.777 3.857 3.071
C 0.360 -1.022 -4.965
H 1.812 -0.342 0.393
N 1.468 -0.873 -4.059
H -1.348 0.920 -0.613
H -2.403 1.670 4.148
S -1.172 -0.418 -4.098
C -0.191 0.332 -2.769
C -0.919 -0.804 0.722
H 0.225 -2.058 -5.260

Cl[C@@H]1C[C@@H](CC2CC2)[C@H](/C=N/[C@@H]2CNCS2)C1, C13H21ClN2S

Harmonic vibrations (cm^-1): 21, 30, 58, 59, 66, 72, 104, 123, 149, 164, 198, 270, 276, 297, 331, 362, 367, 398, 420, 459, 460, 505, 528, 614, 638, 650, 696, 765, 784, 796, 812, 836, 845, 871, 884, 903, 907, 935, 951, 955, 966, 978, 984, 1012, 1020, 1042, 1047, 1067, 1074, 1089, 1098, 1110, 1130, 1144, 1148, 1168, 1188, 1195, 1199, 1205, 1228, 1234, 1239, 1268, 1280, 1293, 1297, 1302, 1317, 1326, 1331, 1331, 1349, 1354, 1374, 1393, 1405, 1435, 1472, 1478, 1485, 1487, 1494, 1497, 1510, 1519, 1709, 3003, 3004, 3020, 3024, 3033, 3050, 3053, 3060, 3072, 3080, 3114, 3116, 3124, 3129, 3135, 3141, 3151, 3163, 3224, 3237, 3510
Zero-point energy: 863.0 kJ/mol
Entropy at 298.15 K (vibrations below 60 cm^-1 counted as 60): 564.4 J/(mol K)
Rotational constants (GHz): 0.521, 0.229, 0.182

38
Cl[C@@H]1C[C@@H](CC2CC2)[C@H](/C=N/[C@@H]2CNCS2)C1 C13H21ClN2S
H -4.259 -0.347 -0.998
S 0.986 -2.992 -1.138
H 2.249 -1.056 -3.009
H -3.191 1.110 0.669
H -2.030 2.360 2.888
C 0.300 1.416 0.595
H 0.273 3.659 3.160
H -1.129 0.371 1.836
H 1.174 -0.397 1.510
C -2.220 1.123 0.165
Cl 0.457 1.473 3.962
C 1.030 2.460 1.481
H 3.939 -2.529 -1.158
H -1.972 -2.318 -0.274
H -3.229 -1.266 -2.186
N 2.795 -1.877 -2.771
H -3.018 -1.396 0.904
H 0.227 1.782 -0.430
H 1.125 3.399 0.934
C 1.019 0.107 0.547
H -1.185 -0.198 -1.260
H 1.218 -2.999 -3.575
H 2.030 2.150 1.778
H 3.832 -0.763 -1.328
C -2.080 -0.132 -0.656
H -2.214 2.004 -0.486
H 2.344 -1.965 0.556
C -1.271 2.485 2.118
N 1.412 -0.406 -0.546
C -3.301 -0.798 -1.216
H 2.500 -3.939 -2.776
H -1.529 3.365 1.519
C -2.554 -1.431 -0.072
C 0.122 2.698 2.680
C 1.920 -3.020 -2.748
C 3.280 -1.698 -1.413
C -1.120 1.266 1.207
C 2.070 -1.696 -0.469

Cl[C@@H]1C[C@@H](CC2CC2)[C@H](/C=N\[C@@H]2CNCS2)C1, C13H21ClN2S

Harmonic vibrations (cm^-1): 24, 34, 36, 46, 60, 76, 90, 130, 146, 176, 214, 247, 279, 322, 336, 352, 369, 391, 423, 469, 490, 528, 576, 613, 645, 655, 694, 759, 780, 792, 812, 834, 839, 868, 879, 889, 908, 931, 945, 948, 962, 977, 979, 1012, 1022, 1025, 1047, 1064, 1072, 1078, 1090, 1111, 1128, 1134, 1145, 1163, 1177, 1186, 1194, 1202, 1220, 1229, 1240, 1271, 1280, 1293, 1294, 1305, 1315, 1326, 1330, 1332, 1349, 1358, 1374, 1398, 1413, 1432, 1474, 1478, 1484, 1487, 1493, 1494, 1508, 1520, 1699, 3006, 3021, 3035, 3048, 3053, 3059, 3062, 3072, 3080, 3090, 3115, 3125, 3130, 3130, 3139, 3145, 3151, 3155, 3226, 3240, 3500
Zero-point energy: 863.4 kJ/mol
Entropy at 298.15 K (vibrations below 60 cm^-1 counted as 60): 563.6 J/(mol K)
Rotational constants (GHz): 0.446, 0.260, 0.188

38
Cl[C@@H]1C[C@@H](CC2CC2)[C@H](/C=N\[C@@H]2CNCS2)C1 C13H21ClN2S
H 2.348 -0.590 0.073
H -0.159 -0.669 -1.891
H 2.928 -2.440 1.544
H 2.810 -1.019 -2.639
H -3.396 3.402 2.059
H -0.587 -0.736 0.673
C 0.463 1.090 0.306
H 0.562 0.790 2.839
N -3.011 3.399 -0.002
C 1.093 -2.095 -0.778
C 0.379 -0.285 0.902
N -0.466 1.822 -0.164
H 1.653 0.198 -3.344
C 1.508 -1.214 0.391
H 1.461 1.531 0.318
H 0.261 -2.735 -0.468
H 1.340 -2.889 -3.418
S -2.587 1.176 1.439
H -4.570 2.515 1.058
H 1.218 -2.795 1.833
H -0.285 -0.744 2.926
H -3.640 1.861 -1.254
H -2.137 3.864 0.221
C 0.548 -0.225 2.450
H 1.922 -2.761 -1.036
H 0.173 -1.687 -4.130
C -1.827 1.307 -0.213
C 1.939 -1.996 1.632
C 1.789 -0.775 -2.898
C -3.521 2.769 1.187
H 1.862 -1.410 3.751
C 1.837 -0.981 2.755
H -1.877 0.328 -0.695
Cl 3.247 0.141 2.688
C -2.706 2.331 -0.939
H -2.185 2.726 -1.808
C 0.708 -1.308 -2.002
C 0.905 -1.901 -3.366

COCOC(=O)c1cnc[nH]1, C6H8N2O3

Harmonic vibrations (cm^-1): 46, 51, 97, 111, 151, 180, 211, 288, 358, 448, 502, 583, 602, 642, 684, 783, 800, 855, 889, 930, 963, 970, 1012, 1103, 1122, 1145, 1179, 1187, 1216, 1252, 1269, 1326, 1349, 1393, 1447, 1464, 1479, 1490, 1501, 1513, 1520, 1599, 1778, 3019, 3060, 3094, 3160, 3171, 3267, 3272, 3654
Zero-point energy: 389.9 kJ/mol
Entropy at 298.15 K (vibrations below 60 cm^-1 counted as 60): 424.7 J/(mol K)
Rotational constants (GHz): 2.757, 0.589, 0.525

19
COCOC(=O)c1cnc[nH]1 C6H8N2O3
H -2.584 0.847 2.950
N 1.971 0.900 -1.747
C -2.145 -0.683 0.135
H -2.595 -0.471 -0.829
C -2.166 0.047 2.348
H 2.040 -1.305 0.617
H -2.576 -0.911 2.680
C 1.261 0.099 -0.888
C -0.194 0.125 -0.905
H 4.062 1.181 -2.047
O -0.717 -0.729 -0.003
H -1.082 0.033 2.461
O -0.837 0.823 -1.651
H -2.404 -1.675 0.505
C 3.280 0.677 -1.507
N 3.465 -0.213 -0.551
H 1.553 1.525 -2.415
C 2.207 -0.580 -0.159
O -2.539 0.309 1.004

NCC/C=C\[N+](=O)[O-], C4H8N2O2

Harmonic vibrations (cm^-1): 22, 67, 144, 175, 249, 279, 363, 383, 469, 621, 649, 774, 810, 832, 889, 904, 964, 985, 1007, 1090, 1112, 1159, 1238, 1290, 1319, 1348, 1392, 1408, 1428, 1458, 1524, 1580, 1662, 1700, 3009, 3041, 3072, 3104, 3171, 3257, 3507, 3595
Zero-point energy: 341.2 kJ/mol
Entropy at 298.15 K (vibrations below 60 cm^-1 counted as 60): 381.2 J/(mol K)
Rotational constants (GHz): 6.535, 0.901, 0.827

16
NCC/C=C\[N+](=O)[O-] C4H8N2O2
H -0.459 -0.431 -1.280
N 2.224 1.343 -1.115
C -0.030 -0.614 -0.291
H -0.609 -1.526 1.565
H -1.206 -2.353 0.132
H -0.255 0.999 1.178
C 1.317 1.544 -0.003
O 2.035 0.404 -1.879
N -2.247 -0.571 0.729
O 3.140 2.151 -1.216
C 0.348 0.693 0.331
H -2.884 -1.011 1.378
H 0.856 -1.222 -0.470
C -1.032 -1.366 0.572
H -2.734 -0.499 -0.155
H 1.535 2.458 0.522

NC(=O)N1CC[C@@H]2CCC[C@@]21C(=O)O, C9H14N2O3

Harmonic vibrations (cm^-1): 55, 70, 106, 146, 181, 184, 234, 253, 266, 334, 353, 377, 392, 421, 489, 506, 543, 582, 609, 668, 692, 734, 766, 778, 825, 849, 891, 929, 937, 949, 968, 998, 1007, 1031, 1052, 1074, 1093, 1119, 1148, 1175, 1207, 1218, 1237, 1244, 1249, 1270, 1297, 1318, 1342, 1345, 1357, 1364, 1374, 1397, 1470, 1489, 1495, 1498, 1501, 1512, 1532, 1633, 1699, 1812, 3013, 3024, 3053, 3063, 3074, 3075, 3100, 3109, 3118, 3122, 3128, 3284, 3612, 3738
Zero-point energy: 623.0 kJ/mol
Entropy at 298.15 K (vibrations below 60 cm^-1 counted as 60): 455.9 J/(mol K)
Rotational constants (GHz): 0.897, 0.712, 0.589

28
NC(=O)N1CC[C@@H]2CCC[C@@]21C(=O)O C9H14N2O3
H -2.440 1.026 -0.681
H -1.948 -1.295 -0.585
C 0.017 -0.416 -0.592
C -1.013 -1.430 1.353
H 2.634 3.140 0.106
N 0.308 0.988 -0.221
H -0.638 -0.745 2.121
H 0.655 -2.819 1.716
C -1.968 0.712 0.249
H 1.027 3.241 0.682
H -2.712 0.745 1.043
H 1.582 -1.972 -0.695
O 2.464 0.950 -0.932
O 1.033 -0.220 -2.794
H -0.308 -3.153 0.278
N 1.790 2.668 0.376
C 0.995 -1.438 0.050
O -1.020 -1.037 -2.677
H 1.699 -0.901 0.685
C 0.108 -2.356 0.897
H -0.531 1.617 1.613
C -0.773 1.606 0.546
H 1.705 0.149 -2.170
C 1.556 1.505 -0.303
H -0.941 2.633 0.218
C -1.350 -0.668 0.073
H -1.877 -1.950 1.763
C -0.054 -0.581 -2.121